Electron affinities of radicals (calculated, gas phase, 298.15 K, ±3 kJ/mol)

radical: anion, electron affinity (kJ/mol)
- COC(=O)c1c([NH])cccc1Cc1ccccc1: COC(=O)c1c([NH-])cccc1Cc1ccccc1, 210